Calculated enthalpies of isomers (gas phase, 298.15 K):

**C9H12O2 (±0.009 eV)**

| isomer | enthalpy above the lowest of these (eV) |
| --- | --- |
| CC[C@@H]1C=C[C@@H](C(=O)O)C=C1 | 0.010 |
| CC[C@@H]1C=C[C@H](C(=O)O)C=C1 | 0.000 |

**C13H12N6O (±0.013 eV)**

| isomer | enthalpy above the lowest of these (eV) |
| --- | --- |
| OCC/C(=C\c1cnnnc1)c1nccc2nc[nH]c12 | 0.062 |
| OCC/C(=C/c1cnnnc1)c1nccc2nc[nH]c12 | 0.000 |

**C12H12O2 (±0.01 eV)**

| isomer | enthalpy above the lowest of these (eV) |
| --- | --- |
| C=C(/C=C\C(=O)O)Cc1ccccc1 | 0.249 |
| C=C(/C=C/C(=O)O)Cc1ccccc1 | 0.000 |

**C11H9F (±0.02 eV)**

| isomer | enthalpy above the lowest of these (eV) |
| --- | --- |
| C=C[C@H]1C=C1c1ccc(F)cc1 | 3.267 |
| C=CC#CCc1ccc(F)cc1 | 2.653 |
| C#CC/C=C/c1ccc(F)cc1 | 2.652 |
| C#CC/C=C/c1cccc(F)c1 | 2.635 |
| C#C/C=C/c1cccc(CF)c1 | 2.626 |
| C#C/C=C\Cc1ccc(F)cc1 | 2.624 |
| C#C/C=C(\C)c1ccc(F)cc1 | 2.426 |
| CC#C/C=C/c1ccc(F)cc1 | 2.359 |
| Fc1ccc(C2C=CC=C2)cc1 | 1.363 |
| FCc1cccc2ccccc12 (1-fluoromethylnaphthalene) | 0.204 |
| Cc1cccc2ccc(F)cc12 | 0.000 |
| Cc1ccc2cccc(F)c2c1 | 0.000 |

**C10H16N4O4 (±0.012 eV)**

| isomer | enthalpy above the lowest of these (eV) |
| --- | --- |
| NC(=O)c1cc(OC[C@H]2C[C@H](O)CNCN2)on1 | 0.033 |
| NC(=O)c1cc(OC[C@H]2C[C@@H](O)CNCN2)on1 | 0.000 |

**C17H24N4O2 (±0.04 eV)**

| isomer | enthalpy above the lowest of these (eV) |
| --- | --- |
| O=[N+]([O-])[C@H]1[C@H](Cc2nccnn2)C[C@H]2C[C@H]3CCCCC[C@@H]3[C@H]21 | 4.295 |
| C#C[C@H]1CCC[C@@](CC)(C(=O)Nc2cnc(N(C)C)cn2)OC1 | 2.749 |
| CO[C@H]1CNC[C@@H]1CCc1ncc(NCCO)c2cnccc12 | 2.073 |
| C=C(C(=O)O[C@H]1CCCCN[C@H]2CNCC[C@H]21)c1ncccn1 | 1.875 |
| Nc1ccc(NC(=O)[C@H]2CN[C@H]3COC[C@H]4NCC[C@]43C2)cc1 | 1.081 |
| CC(=O)N[C@H]1CCCCC[C@H]([C@H](O)c2ccnc3[nH]ccc23)N1 | 0.398 |
| CC(=O)N[C@H]1N[C@@H]2CCC[C@H](NC(=O)c3ccccc3)C[C@@H]2N1 | 0.000 |

**C6H9BO4 (±0.02 eV)**

| isomer | enthalpy above the lowest of these (eV) |
| --- | --- |
| COCc1ccc(B(O)O)o1 | 1.372 |
| O=C(O)[C@H]1CCC=C1B(O)O | 0.000 |

**C12H21N (±0.01 eV)**

| isomer | enthalpy above the lowest of these (eV) |
| --- | --- |
| C(=N/C1CCCCC1)/C1CCCC1 | 0.021 |
| C(=N\C1CCCCC1)/C1CCCC1 | 0.000 |